## Conformers of C(=C/[C@]12NCCC[C@H]1COCO2)/[C@H]1CCCCCO1 (calculated, gas phase, atoms numbered as in the SMILES, hydrogens last, ±0.1 kcal/mol)

| conformer | shape | ΔE (kcal/mol) |
| --- | --- | --- |
| 1 | C1-C2-C3-N4 -80°; C2-C1-C13-C14 117°; C2 on C3 equatorial; O12 on C3 axial; C9 on C8 equatorial; C2 on C3 axial; N4 on C3 equatorial; C7 on C8 axial | 0.00 |
| 2 | C1-C2-C3-N4 -73°; C2-C1-C13-C14 -96°; C2 on C3 equatorial; O12 on C3 axial; C9 on C8 equatorial; C2 on C3 axial; N4 on C3 equatorial; C7 on C8 axial; hydrogen bond N4-H···O19 2.01 Å | 1.83 |
| 3 | C1-C2-C3-N4 -86°; C2-C1-C13-C14 135° | 3.50 |
| 4 | C1-C2-C3-N4 50°; C2-C1-C13-C14 -93°; C2 on C3 equatorial; O12 on C3 axial; C9 on C8 equatorial; C2 on C3 axial; N4 on C3 equatorial; C7 on C8 axial | 4.33 |
| 5 | C1-C2-C3-N4 -88°; C2-C1-C13-C14 130° | 6.49 |